# Bond dissociation enthalpies of CN(C)CC(=O)CC(N)=O (computed, isolated molecules, 298.15 K, ±2 kJ/mol)

bond  radicals formed               bond dissociation enthalpy (kJ/mol)
C-N   C[N]C + [CH2]C(=O)CC(N)=O     305
C-H   CN(C)[CH]C(=O)CC(N)=O + [H]   316
C-C   [CH2]N(C)C + NC(=O)C[C]=O     320
C-N   [CH3] + C[N]CC(=O)CC(N)=O     331
C-C   CN(C)C[C]=O + [CH2]C(N)=O     335
C-C   [CH2]C(=O)CN(C)C + N[C]=O     342
C-H   CN(C)CC(=O)[CH]C(N)=O + [H]   379
C-H   [CH2]N(C)CC(=O)CC(N)=O + [H]  390
C-N   CN(C)CC(=O)C[C]=O + [NH2]     418
N-H   CN(C)CC(=O)CC([NH])=O + [H]   471